Relaxed molecules, calculated positions (Å). Atoms in the order of the SMILES, hydrogens last

23
C6H14O2Si
C -3.041 1.039 0.932
C -1.798 1.077 0.053
C -1.040 2.385 0.247
C -0.907 -0.120 0.358
C 0.209 -0.302 -0.637
O 0.240 0.150 -1.751
O 1.188 -1.080 -0.128
C 2.275 -1.355 -1.035
Si 3.495 -2.462 -0.131
H -3.608 0.121 0.782
H -3.696 1.882 0.713
H -2.768 1.095 1.988
H -2.100 1.005 -0.993
H -0.738 2.496 1.291
H -1.669 3.236 -0.011
H -0.150 2.425 -0.378
H -0.475 -0.047 1.358
H -1.489 -1.046 0.341
H 2.733 -0.417 -1.350
H 1.887 -1.833 -1.936
H 4.617 -2.746 -1.047
H 3.999 -1.776 1.073
H 2.839 -3.724 0.255

Bonds of each atom but hydrogen, with their lengths:
C1: C2 1.523, H10 1.089, H11 1.090, H12 1.092
C2: C1 1.523, C3 1.524, C4 1.523, H13 1.091
C3: C2 1.524, H14 1.092, H15 1.089, H16 1.088
C4: C2 1.523, C5 1.506, H17 1.092, H18 1.094
C5: C4 1.506, O6 1.203, O7 1.350
O6: C5 1.203
O7: C5 1.350, C8 1.442
C8: O7 1.442, Si9 1.879, H19 1.090, H20 1.091
Si9: C8 1.879, H21 1.476, H22 1.475, H23 1.474

Double bond: C5=O6

SMILES: CC(C)CC(=O)OC[SiH3]

---

27
C13H12N2
N -2.614 4.061 -4.800
C -1.963 3.568 -3.977
C -1.164 2.956 -2.957
C -0.636 3.732 -1.921
C 0.145 3.139 -0.944
C 0.383 1.762 -0.971
N 1.188 1.212 0.041
C 0.811 0.105 0.568
C 1.621 -0.546 1.576
C 1.309 -1.709 2.175
C 0.121 -2.541 1.955
C -0.413 -3.335 3.126
C 0.292 -4.044 2.017
C -0.132 0.993 -2.018
C -0.901 1.586 -3.008
H -0.834 4.793 -1.896
H 0.574 3.724 -0.145
H -0.132 -0.362 0.275
H 2.540 -0.037 1.835
H 2.009 -2.098 2.908
H -0.617 -2.181 1.256
H 0.103 -3.226 4.067
H -1.484 -3.441 3.201
H -0.294 -4.635 1.331
H 1.289 -4.414 2.204
H 0.098 -0.062 -2.071
H -1.294 0.996 -3.823

Bonds of each atom but hydrogen, with their lengths:
N1: C2 1.159
C2: N1 1.159, C3 1.433
C3: C2 1.433, C4 1.398, C15 1.396
C4: C3 1.398, C5 1.384, H16 1.080
C5: C4 1.384, C6 1.398, H17 1.079
C6: C5 1.398, N7 1.405, C14 1.397
N7: C6 1.405, C8 1.283
C8: N7 1.283, C9 1.448, H18 1.092
C9: C8 1.448, C10 1.345, H19 1.082
C10: C9 1.345, C11 1.467, H20 1.086
C11: C10 1.467, C12 1.512, C13 1.514, H21 1.078
C12: C11 1.512, C13 1.493, H22 1.079, H23 1.079
C13: C11 1.514, C12 1.493, H24 1.079, H25 1.080
C14: C6 1.397, C15 1.387, H26 1.081
C15: C3 1.396, C14 1.387, H27 1.080

Double bonds: N7=C8, C9=C10
Triple bond: N1#C2
Aromatic bonds: C3:C4, C3:C15, C4:C5, C5:C6, C6:C14, C14:C15

SMILES: N#Cc1ccc(/N=C/C=C\C2CC2)cc1

---

22
C10H9ClFN
F -4.034 2.264 2.196
C -4.241 2.245 0.821
N -3.202 1.629 0.074
C -2.183 1.166 0.685
C -1.102 0.536 -0.051
C -0.017 0.055 0.578
C 1.140 -0.588 -0.041
C 1.265 -0.761 -1.425
C 2.380 -1.375 -1.971
C 3.390 -1.827 -1.129
Cl 4.784 -2.592 -1.811
C 3.297 -1.670 0.246
C 2.174 -1.052 0.778
H -4.343 3.279 0.498
H -5.170 1.705 0.644
H -2.084 1.225 1.770
H -1.222 0.483 -1.125
H 0.024 0.147 1.659
H 0.485 -0.412 -2.088
H 2.474 -1.505 -3.038
H 4.091 -2.026 0.885
H 2.095 -0.927 1.849

Bonds of each atom but hydrogen, with their lengths:
F1: C2 1.391
C2: F1 1.391, N3 1.420, H14 1.088, H15 1.089
N3: C2 1.420, C4 1.275
C4: N3 1.275, C5 1.452, H16 1.091
C5: C4 1.452, C6 1.343, H17 1.082
C6: C5 1.343, C7 1.461, H18 1.086
C7: C6 1.461, C8 1.400, C13 1.398
C8: C7 1.400, C9 1.385, H19 1.082
C9: C8 1.385, C10 1.390, H20 1.079
C10: C9 1.390, Cl11 1.730, C12 1.387
Cl11: C10 1.730
C12: C10 1.387, C13 1.388, H21 1.080
C13: C7 1.398, C12 1.388, H22 1.081

Double bonds: N3=C4, C5=C6
Aromatic bonds: C7:C8, C7:C13, C8:C9, C9:C10, C10:C12, C12:C13

SMILES: FC/N=C/C=C/c1ccc(Cl)cc1

---

18
C7H8FNS
C -1.949 -2.115 -1.155
S -0.389 -2.018 -0.270
C -0.200 -0.275 -0.121
N -1.136 0.514 -0.635
C -0.972 1.837 -0.507
C 0.114 2.413 0.124
C 1.091 1.576 0.659
C 0.945 0.206 0.541
C 1.958 -0.752 1.091
F 2.995 -0.068 1.696
H -2.143 -3.176 -1.290
H -1.869 -1.620 -2.117
H -2.742 -1.656 -0.574
H -1.754 2.449 -0.938
H 0.199 3.487 0.197
H 1.959 1.976 1.160
H 2.381 -1.371 0.298
H 1.507 -1.409 1.839

Bonds of each atom but hydrogen, with their lengths:
C1: S2 1.796, H11 1.087, H12 1.085, H13 1.085
S2: C1 1.796, C3 1.760
C3: S2 1.760, N4 1.328, C8 1.407
N4: C3 1.328, C5 1.339
C5: N4 1.339, C6 1.382, H14 1.083
C6: C5 1.382, C7 1.393, H15 1.080
C7: C6 1.393, C8 1.383, H16 1.079
C8: C3 1.407, C7 1.383, C9 1.499
C9: C8 1.499, F10 1.382, H17 1.091, H18 1.093
F10: C9 1.382

Aromatic bonds: C3:N4, C3:C8, N4:C5, C5:C6, C6:C7, C7:C8

SMILES: CSc1ncccc1CF